# Calculated enthalpies of isomers (isolated molecules, 298.15 K, from a machine-learned potential, ±0.2 kcal/mol)

## C12H11NO

| isomer | enthalpy above the lowest of these (kcal/mol) |
| --- | --- |
| CC(=O)Cc1cccc(/C=C/C#N)c1 | 0.3 |
| CC(=O)Cc1cccc(/C=C\C#N)c1 | 0.0 |

## C8H15OP

| isomer | enthalpy above the lowest of these (kcal/mol) |
| --- | --- |
| CP(C)/C=C/[C@H]1C[C@@H]1CO | 1.0 |
| CP(C)/C=C\[C@H]1C[C@H]1CO | 0.9 |
| CP(C)/C=C\[C@H]1C[C@@H]1CO | 0.0 |
| CP(C)/C=C/[C@H]1C[C@H]1CO | 0.0 |

## C6H10N2O2S

| isomer | enthalpy above the lowest of these (kcal/mol) |
| --- | --- |
| CS(=O)(=O)C/C=C\CC=[N+]=[N-] | 1.2 |
| CS(=O)(=O)C/C=C/CC=[N+]=[N-] | 0.0 |